**Calculated conformers (gas phase, atoms numbered as in the SMILES, hydrogens last, ±0.004 eV)**

SCSCS

conformer	shape	relative energy (eV)
1	H6-S1-C2-S3 60°; S1-C2-S3-C4 61°; C2-S3-C4-S5 60°; S3-C4-S5-H11 61°	0.000
2	H6-S1-C2-S3 -60°; S1-C2-S3-C4 -61°; C2-S3-C4-S5 -69°; S3-C4-S5-H11 152°	0.052
3	H6-S1-C2-S3 -57°; S1-C2-S3-C4 -64°; C2-S3-C4-S5 -180°; S3-C4-S5-H11 64°	0.094
4	H6-S1-C2-S3 66°; S1-C2-S3-C4 -171°; C2-S3-C4-S5 65°; S3-C4-S5-H11 57°	0.097
5	H6-S1-C2-S3 -54°; S1-C2-S3-C4 -66°; C2-S3-C4-S5 95°; S3-C4-S5-H11 -67°	0.115

CC(C)C(C)(C)CC(N)=O

conformer	shape	relative energy (eV)
1	C1-C2-C4-C5 -58°; C2-C4-C7-C8 55°; C4-C7-C8-N9 94°; C7-C8-N9-H26 -174°	0.000
2	C1-C2-C4-C5 174°; C2-C4-C7-C8 -57°; C4-C7-C8-N9 109°; C7-C8-N9-H26 -7°	0.011
3	C1-C2-C4-C5 -167°; C2-C4-C7-C8 -169°; C4-C7-C8-N9 110°; C7-C8-N9-H26 -6°	0.013
4	C1-C2-C4-C5 47°; C2-C4-C7-C8 172°; C4-C7-C8-N9 -106°; C7-C8-N9-H26 7°	0.025
5	C1-C2-C4-C5 172°; C2-C4-C7-C8 58°; C4-C7-C8-N9 83°; C7-C8-N9-H26 177°	0.048